Geometry and vibrations (calculated, isolated molecules, Å, at the energy minimum)

CN(COC(=O)c1cccnc1)[C@@]1([N+](=O)[O-])C[C@@H]2CCN[C@H]2C1, C15H20N4O4:

Vibrational wavenumbers, cm⁻¹: 22, 23, 34, 47, 58, 77, 101, 108, 132, 147, 163, 174, 184, 219, 276, 283, 298, 314, 331, 366, 372, 394, 403, 417, 437, 457, 502, 518, 550, 586, 621, 624, 633, 683, 714, 716, 724, 751, 790, 814, 833, 845, 847, 853, 883, 924, 953, 961, 962, 965, 984, 996, 1016, 1019, 1042, 1051, 1055, 1072, 1073, 1114, 1127, 1129, 1138, 1153, 1157, 1167, 1179, 1191, 1209, 1217, 1244, 1254, 1265, 1271, 1296, 1305, 1309, 1318, 1324, 1333, 1348, 1360, 1382, 1389, 1402, 1412, 1424, 1428, 1443, 1452, 1465, 1482, 1489, 1504, 1512, 1515, 1518, 1528, 1532, 1596, 1622, 1641, 1776, 2974, 3006, 3022, 3040, 3054, 3068, 3074, 3081, 3096, 3114, 3120, 3140, 3157, 3171, 3178, 3189, 3202, 3204, 3217, 3552
Zero-point energy: 223.0 kcal/mol
Entropy at 298.15 K (vibrations below 60 cm^-1 counted as 60): 620.6 J/(mol K)
Rotational constants (GHz): 0.435, 0.145, 0.121

43
CN(COC(=O)c1cccnc1)[C@@]1([N+](=O)[O-])C[C@@H]2CCN[C@H]2C1 C15H20N4O4
C 1.263 2.462 0.591
N 0.984 1.251 -0.175
C 2.166 0.453 -0.338
O 2.424 -0.266 0.885
C 1.739 -1.408 1.053
O 1.027 -1.901 0.213
C 1.970 -2.010 2.390
C 1.335 -3.208 2.703
C 1.552 -3.761 3.953
C 2.394 -3.093 4.838
N 3.012 -1.944 4.554
C 2.796 -1.420 3.346
C 0.094 1.408 -1.271
N 0.782 2.263 -2.400
O 0.065 2.844 -3.196
O 2.003 2.260 -2.433
C -0.339 0.072 -1.963
C -1.797 -0.030 -1.556
C -2.903 -0.771 -2.281
C -4.152 0.009 -1.786
N -3.650 1.298 -1.219
C -2.272 1.397 -1.669
C -1.220 2.141 -0.869
H 1.838 2.184 1.471
H 0.340 2.923 0.927
H 1.838 3.190 0.009
H 3.059 1.059 -0.472
H 2.064 -0.244 -1.160
H 0.693 -3.674 1.970
H 1.083 -4.688 4.246
H 2.583 -3.499 5.823
H 3.301 -0.490 3.126
H -0.245 0.172 -3.045
H 0.258 -0.765 -1.621
H -1.837 -0.295 -0.494
H -2.967 -1.831 -2.047
H -2.783 -0.663 -3.360
H -4.671 -0.544 -1.005
H -4.857 0.173 -2.602
H -4.212 2.070 -1.549
H -2.191 1.706 -2.720
H -1.167 3.210 -1.055
H -1.397 1.960 0.191

CN(COC(=O)c1cccnc1)[C@@]1([N+](=O)[O-])C[C@H]2CCN[C@H]2C1, C15H20N4O4:

Vibrational wavenumbers, cm⁻¹: 21, 27, 40, 52, 63, 73, 93, 114, 130, 156, 168, 208, 218, 232, 247, 282, 289, 338, 351, 378, 393, 394, 418, 430, 441, 483, 517, 532, 541, 613, 623, 625, 640, 708, 712, 716, 748, 753, 809, 833, 835, 843, 844, 855, 877, 922, 929, 938, 941, 966, 969, 995, 999, 1018, 1019, 1039, 1045, 1057, 1072, 1082, 1103, 1123, 1141, 1145, 1153, 1155, 1166, 1204, 1213, 1221, 1241, 1254, 1270, 1274, 1282, 1290, 1296, 1312, 1332, 1335, 1354, 1358, 1362, 1365, 1382, 1393, 1400, 1416, 1460, 1466, 1467, 1477, 1490, 1496, 1497, 1510, 1513, 1516, 1526, 1588, 1621, 1640, 1779, 3034, 3036, 3048, 3050, 3068, 3084, 3098, 3107, 3116, 3117, 3119, 3143, 3150, 3159, 3176, 3183, 3193, 3204, 3216, 3520
Zero-point energy: 223.1 kcal/mol
Entropy at 298.15 K (vibrations below 60 cm^-1 counted as 60): 613.7 J/(mol K)
Rotational constants (GHz): 0.695, 0.137, 0.127

43
CN(COC(=O)c1cccnc1)[C@@]1([N+](=O)[O-])C[C@H]2CCN[C@H]2C1 C15H20N4O4
C 1.601 -1.741 -0.617
N 0.716 -1.262 0.443
C -0.552 -1.909 0.454
O -1.377 -1.513 -0.671
C -1.456 -2.370 -1.709
O -1.001 -3.486 -1.702
C -2.174 -1.763 -2.856
C -2.507 -0.411 -2.903
C -3.161 0.057 -4.032
C -3.458 -0.838 -5.053
N -3.147 -2.138 -5.021
C -2.511 -2.578 -3.936
C 0.717 0.137 0.734
N -0.003 0.921 -0.426
O -1.084 1.446 -0.211
O 0.559 0.915 -1.512
C 0.039 0.519 2.045
C 0.528 1.938 2.357
C 0.914 2.159 3.823
C 2.409 1.828 3.834
N 2.935 2.351 2.569
C 1.880 2.095 1.583
C 2.100 0.758 0.864
H 2.605 -1.362 -0.456
H 1.272 -1.443 -1.614
H 1.625 -2.827 -0.566
H -1.121 -1.622 1.331
H -0.413 -2.985 0.413
H -2.251 0.249 -2.087
H -3.435 1.097 -4.124
H -3.970 -0.499 -5.944
H -2.252 -3.628 -3.908
H -1.044 0.453 2.006
H 0.411 -0.188 2.790
H -0.207 2.663 2.018
H 0.328 1.546 4.508
H 0.772 3.204 4.100
H 2.952 2.250 4.677
H 2.558 0.746 3.854
H 3.057 3.352 2.664
H 1.848 2.912 0.864
H 2.691 0.099 1.502
H 2.609 0.869 -0.089

CN(COC(=O)c1ncn(C(N)=O)n1)C(N)=O, C7H10N6O4:

Vibrational wavenumbers, cm⁻¹: 22, 28, 49, 69, 80, 95, 112, 127, 132, 164, 212, 228, 271, 298, 307, 334, 416, 430, 482, 498, 514, 523, 591, 598, 601, 644, 651, 684, 686, 768, 790, 801, 812, 828, 908, 934, 1008, 1036, 1046, 1087, 1114, 1124, 1162, 1174, 1207, 1258, 1301, 1328, 1343, 1354, 1373, 1419, 1441, 1444, 1471, 1492, 1506, 1520, 1532, 1551, 1611, 1644, 1772, 1805, 1839, 3043, 3104, 3127, 3170, 3173, 3289, 3564, 3600, 3685, 3749
Zero-point energy: 127.5 kcal/mol
Entropy at 298.15 K (vibrations below 60 cm^-1 counted as 60): 548.5 J/(mol K)
Rotational constants (GHz): 1.234, 0.198, 0.184

27
CN(COC(=O)c1ncn(C(N)=O)n1)C(N)=O C7H10N6O4
C -1.909 -3.174 -0.128
N -0.694 -2.772 0.564
C -0.758 -1.805 1.598
O -0.023 -0.598 1.264
C -0.653 0.242 0.435
O -1.785 0.122 0.052
C 0.240 1.366 0.050
N 1.585 1.391 0.282
C 1.944 2.544 -0.230
N 0.863 3.179 -0.741
C 0.838 4.463 -1.377
N -0.394 4.807 -1.774
O 1.860 5.088 -1.495
N -0.243 2.426 -0.569
C 0.452 -3.511 0.352
N 1.572 -3.035 1.007
O 0.463 -4.516 -0.332
H -2.460 -3.930 0.432
H -2.530 -2.294 -0.274
H -1.637 -3.596 -1.090
H -1.795 -1.545 1.785
H -0.264 -2.144 2.503
H 2.930 2.969 -0.267
H -0.511 5.690 -2.233
H -1.167 4.185 -1.618
H 1.673 -2.035 1.089
H 2.404 -3.516 0.714

CN(COC(F)(F)F)[C@@H](NC=O)c1cncc(NNC#N)c1, C11H13F3N6O2:

Vibrational wavenumbers, cm⁻¹: 8, 24, 33, 37, 42, 60, 63, 101, 116, 123, 170, 192, 195, 208, 220, 226, 254, 274, 281, 309, 354, 371, 414, 442, 456, 461, 482, 493, 523, 552, 565, 588, 608, 613, 648, 665, 690, 703, 725, 733, 772, 844, 873, 882, 908, 931, 969, 1002, 1018, 1036, 1038, 1038, 1051, 1070, 1093, 1150, 1151, 1177, 1185, 1198, 1213, 1227, 1246, 1274, 1296, 1300, 1313, 1336, 1349, 1385, 1415, 1430, 1443, 1446, 1466, 1475, 1484, 1505, 1514, 1520, 1526, 1540, 1627, 1655, 1753, 2275, 2994, 3008, 3067, 3084, 3091, 3133, 3149, 3165, 3200, 3211, 3565, 3595, 3600
Zero-point energy: 163.4 kcal/mol
Entropy at 298.15 K (vibrations below 60 cm^-1 counted as 60): 634.7 J/(mol K)
Rotational constants (GHz): 0.468, 0.165, 0.137

35
CN(COC(F)(F)F)[C@@H](NC=O)c1cncc(NNC#N)c1 C11H13F3N6O2
C 1.643 0.859 -1.806
N 1.727 0.098 -0.574
C 3.041 -0.058 -0.060
O 3.692 -1.226 -0.634
C 3.514 -2.364 0.039
F 4.076 -3.350 -0.638
F 2.222 -2.671 0.229
F 4.068 -2.329 1.260
C 0.654 0.283 0.368
N 0.313 1.685 0.611
C 1.159 2.504 1.275
O 2.204 2.139 1.778
C -0.613 -0.438 -0.052
C -0.617 -1.400 -1.056
N -1.728 -2.024 -1.463
C -2.878 -1.695 -0.887
C -2.975 -0.762 0.147
N -4.236 -0.499 0.725
N -4.432 0.772 1.301
C -3.888 1.838 0.681
N -3.420 2.741 0.121
C -1.815 -0.143 0.583
H 2.335 0.435 -2.530
H 0.639 0.789 -2.220
H 1.888 1.918 -1.662
H 3.031 -0.141 1.022
H 3.704 0.755 -0.348
H 0.998 -0.128 1.318
H -0.496 2.087 0.163
H 0.805 3.543 1.325
H 0.305 -1.672 -1.548
H -3.767 -2.195 -1.253
H -4.998 -0.692 0.093
H -4.318 0.765 2.302
H -1.836 0.576 1.389

CN(COC(F)(F)F)[C@@]1(OC(F)(F)F)CCCCO1, C9H13F6NO3:

Vibrational wavenumbers, cm⁻¹: 6, 30, 48, 50, 81, 100, 130, 140, 145, 186, 194, 207, 249, 260, 291, 345, 365, 381, 392, 442, 449, 452, 491, 525, 532, 550, 591, 606, 619, 628, 641, 705, 712, 780, 832, 864, 868, 882, 934, 951, 969, 984, 996, 1015, 1073, 1086, 1111, 1133, 1146, 1162, 1179, 1187, 1211, 1217, 1243, 1253, 1266, 1274, 1282, 1296, 1314, 1328, 1359, 1378, 1384, 1397, 1412, 1426, 1449, 1468, 1476, 1488, 1499, 1502, 1519, 1528, 1530, 3028, 3041, 3047, 3052, 3063, 3093, 3094, 3104, 3111, 3127, 3130, 3167, 3177
Zero-point energy: 150.7 kcal/mol
Entropy at 298.15 K (vibrations below 60 cm^-1 counted as 60): 569.1 J/(mol K)
Rotational constants (GHz): 0.544, 0.253, 0.215

32
CN(COC(F)(F)F)[C@@]1(OC(F)(F)F)CCCCO1 C9H13F6NO3
C -0.072 0.179 -2.404
N 0.042 -0.591 -1.170
C 1.264 -1.271 -1.017
O 2.385 -0.315 -1.042
C 3.578 -0.841 -0.779
F 4.493 0.112 -0.850
F 3.642 -1.385 0.447
F 3.919 -1.812 -1.638
C -0.522 -0.016 0.025
O -0.887 -1.094 0.941
C -1.608 -2.149 0.519
F -2.581 -1.842 -0.330
F -2.161 -2.704 1.595
F -0.854 -3.089 -0.061
C 0.417 0.845 0.864
C -0.321 1.528 2.010
C -1.541 2.260 1.468
C -2.390 1.295 0.669
O -1.638 0.684 -0.385
H 0.451 1.137 -2.354
H 0.378 -0.414 -3.198
H -1.115 0.350 -2.639
H 1.294 -1.806 -0.073
H 1.415 -1.953 -1.849
H 1.236 0.232 1.233
H 0.839 1.590 0.188
H -0.634 0.780 2.739
H 0.353 2.217 2.518
H -1.229 3.083 0.821
H -2.140 2.680 2.276
H -2.802 0.516 1.314
H -3.211 1.795 0.161

CN(COC(F)(F)F)c1[nH]ncc1/C=N/O, C7H9F3N4O2:

Vibrational wavenumbers, cm⁻¹: 12, 22, 48, 78, 100, 106, 142, 151, 168, 181, 202, 235, 338, 364, 400, 409, 425, 440, 461, 478, 572, 576, 620, 630, 631, 701, 710, 739, 832, 866, 892, 952, 964, 974, 982, 987, 1088, 1122, 1147, 1157, 1192, 1208, 1242, 1257, 1280, 1288, 1306, 1332, 1377, 1401, 1431, 1441, 1460, 1472, 1497, 1516, 1521, 1549, 1629, 1696, 3029, 3090, 3110, 3123, 3148, 3161, 3267, 3660, 3842
Zero-point energy: 113.5 kcal/mol
Entropy at 298.15 K (vibrations below 60 cm^-1 counted as 60): 526.1 J/(mol K)
Rotational constants (GHz): 1.184, 0.230, 0.207

25
CN(COC(F)(F)F)c1[nH]ncc1/C=N/O C7H9F3N4O2
C -0.283 1.461 -1.178
N 0.183 0.696 -0.020
C 0.027 1.333 1.224
O -1.409 1.441 1.556
C -1.714 2.375 2.463
F -1.044 2.209 3.610
F -3.008 2.312 2.721
F -1.432 3.611 2.034
C -0.119 -0.674 -0.052
N -1.183 -1.233 0.575
N -1.262 -2.563 0.380
C -0.239 -2.848 -0.412
C 0.527 -1.698 -0.718
C 1.730 -1.558 -1.510
N 2.185 -2.548 -2.178
O 3.359 -2.176 -2.848
H 0.067 0.974 -2.083
H -1.371 1.539 -1.212
H 0.145 2.461 -1.130
H 0.430 2.341 1.181
H 0.495 0.751 2.012
H -1.863 -0.760 1.144
H -0.064 -3.861 -0.728
H 2.243 -0.600 -1.524
H 3.600 -2.984 -3.308